Computed geometry and vibrations (gas phase, Å, at the energy minimum)

**C/C(Br)=C/c1ccc(N)cc1, C9H10BrN**

21
C/C(Br)=C/c1ccc(N)cc1
C 0.5612 -0.3124 0.9965
H -1.9339 -0.7360 4.0342
H 1.9134 0.8548 -3.7299
N -2.2273 -0.0099 3.4026
C -0.1804 -0.4086 2.1638
H -3.2257 -0.0142 3.2776
H 0.2703 -0.8336 3.0515
H 1.5818 -0.6625 0.9951
H -3.0610 1.0058 1.0926
C -2.0469 0.6283 1.0691
H 3.3789 -0.0011 -3.2205
Br 2.2260 -2.0412 -1.2885
C 2.2981 -0.0832 -3.3326
C -1.4992 0.0464 2.2138
H 2.1020 -0.8807 -4.0486
H 0.4691 1.2715 -2.0085
H -1.7375 1.1898 -0.9661
C 1.6521 -0.3837 -2.0205
C 0.7405 0.3941 -1.4279
C -1.2957 0.7311 -0.0907
C 0.0141 0.2454 -0.1628

Vibrational wavenumbers, cm⁻¹: 25, 71, 112, 164, 207, 254, 279, 286, 351, 381, 397, 417, 458, 524, 560, 588, 623, 656, 733, 803, 826, 833, 860, 874, 957, 975, 1024, 1035, 1067, 1090, 1117, 1148, 1202, 1245, 1304, 1313, 1347, 1360, 1418, 1467, 1478, 1498, 1557, 1626, 1656, 1674, 1699, 3037, 3109, 3124, 3130, 3168, 3174, 3184, 3219, 3568, 3671
Zero-point energy: 442 kJ/mol
Entropy at 298.15 K (vibrations below 60 cm^-1 counted as 60): 434.9 J/(mol K)
Rotational constants (GHz): 1.868, 0.382, 0.328

**C/C(Br)=C/c1ccncc1, C8H8BrN**

18
C/C(Br)=C/c1ccncc1
N 2.1039 -2.3284 1.2486
C -2.1602 2.2690 -1.1377
H 0.3330 1.3976 -1.2371
C 0.5162 -0.3213 0.0644
C 1.8478 -0.0906 0.4148
H 3.6153 -0.9360 1.2906
C -1.5232 1.1194 -0.4302
H -0.9979 -1.8599 0.0298
C 2.5858 -1.1072 1.0038
H -2.5323 2.9994 -0.4202
H -3.0084 1.9294 -1.7310
C -0.2444 0.7605 -0.5741
H 0.4590 -3.5472 1.0786
H 2.3017 0.8751 0.2377
C 0.0118 -1.5987 0.3047
H -1.4377 2.7497 -1.7951
C 0.8370 -2.5507 0.8904
Br -2.7075 0.2401 0.7620

Vibrational wavenumbers, cm⁻¹: 30, 88, 121, 202, 212, 284, 320, 386, 404, 439, 530, 575, 636, 679, 752, 809, 849, 881, 885, 982, 1004, 1008, 1028, 1067, 1093, 1105, 1122, 1230, 1245, 1273, 1320, 1366, 1419, 1442, 1478, 1496, 1530, 1597, 1644, 1702, 3041, 3115, 3129, 3140, 3172, 3176, 3192, 3223
Zero-point energy: 367 kJ/mol
Entropy at 298.15 K (vibrations below 60 cm^-1 counted as 60): 406.9 J/(mol K)
Rotational constants (GHz): 2.046, 0.528, 0.440

**C/C(C#N)=C/CCl, C5H6ClN**

13
C/C(C#N)=C/CCl
C -0.0601 -1.5106 0.6489
H -1.5135 0.3118 2.1678
N 0.0211 -2.6603 0.7669
Cl 2.0019 0.4309 -2.4731
H 0.1893 0.4584 2.5779
C 0.0479 0.5193 -0.6351
C -0.5463 0.6489 1.7979
C -0.1748 -0.0815 0.5414
H -0.2890 0.0080 -2.6843
H -0.0371 1.5974 -0.6886
H -0.5927 1.7184 1.6100
H 0.5289 -1.2555 -1.7417
C 0.4243 -0.1852 -1.8880

Vibrational wavenumbers, cm⁻¹: 52, 120, 154, 177, 270, 276, 363, 451, 592, 610, 743, 754, 876, 937, 1029, 1073, 1120, 1166, 1252, 1296, 1370, 1423, 1487, 1493, 1502, 1700, 2272, 3049, 3093, 3120, 3147, 3158, 3182
Zero-point energy: 259 kJ/mol
Entropy at 298.15 K (vibrations below 60 cm^-1 counted as 60): 370.8 J/(mol K)
Rotational constants (GHz): 3.667, 1.152, 0.942